**Enthalpies of homolysis of N#Cc1cnc(CO)nc1, computed (isolated molecules, 298.15 K, ±0.5 kcal/mol)**

{"bond": "C-C", "radicals_formed": "[C]#N + OCc1nc[c]cn1", "enthalpy_of_homolysis_kcal_per_mol": 132.8}
{"bond": "C-C", "radicals_formed": "N#Cc1cn[c]nc1 + [CH2]O", "enthalpy_of_homolysis_kcal_per_mol": 100.8}
{"bond": "C-O", "radicals_formed": "[CH2]c1ncc(C#N)cn1 + hydroxyl radical, [OH]", "enthalpy_of_homolysis_kcal_per_mol": 84.2}
{"bond": "C-H", "radicals_formed": "N#Cc1[c]nc(CO)nc1 + hydrogen atom, [H]", "enthalpy_of_homolysis_kcal_per_mol": 108.2}
{"bond": "C-H", "radicals_formed": "N#Cc1cnc([CH]O)nc1 + hydrogen atom, [H]", "enthalpy_of_homolysis_kcal_per_mol": 77.9}
{"bond": "O-H", "radicals_formed": "N#Cc1cnc(C[O])nc1 + hydrogen atom, [H]", "enthalpy_of_homolysis_kcal_per_mol": 109.4}